## Calculated deprotonation enthalpies (isolated molecules, 298.15 K, from a machine-learned potential, ±2 kJ/mol)

### COc1ccc(S)nn1

ion formed: atom | deprotonation enthalpy (kJ/mol)
COc1ccc([S-])nn1: S | 1405.9

### NC(=O)CC(=O)OCC(F)(F)F

NC(=O)[CH-]C(=O)OCC(F)(F)F: C | 1403.5
[NH-]C(=O)CC(=O)OCC(F)(F)F: N | 1465.8

### CC(=O)C(C#N)CCN

CC(=O)[C-](C#N)CCN: C | 1410.9
[CH2-]C(=O)C(C#N)CCN: C | 1490.9

### CP(C)C(Cc1cccs1)=NO

CP(C)C(Cc1cccs1)=N[O-]: O | 1463.2